**Bond strengths, computed (isolated molecules, 298.15 K, from a machine-learned potential, ±0.02 eV)**

O=C(O)C1CNCN1:

bond	radicals formed	bond dissociation enthalpy (eV)
C-O	O=[C]C1CNCN1 + [OH]	4.772
C-C	O=[C]O + [CH]1CNCN1	3.776
O-H	[O]C(=O)C1CNCN1 + [H]	4.774
C-H	O=C(O)[C]1CNCN1 + [H]	3.481
C-H	O=C(O)C1[CH]NCN1 + [H]	4.033
N-H	O=C(O)C1C[N]CN1 + [H]	4.046
C-H	O=C(O)C1CN[CH]N1 + [H]	4.044
N-H	O=C(O)C1CNC[N]1 + [H]	4.117

C=CC([SiH3])NC=COC:

bond	radicals formed	bond dissociation enthalpy (eV)
C-C	[CH]=C + COC=CN[CH][SiH3]	3.681
C-Si	C=C[CH]NC=COC + [SiH3]	2.747
C-N	C=C[CH][SiH3] + COC=C[NH]	2.096
C-N	C=CC([NH])[SiH3] + [CH]=COC	4.060
C-O	[CH]=CNC([SiH3])C=C + C[O]	4.288
C-O	C=CC([SiH3])NC=C[O] + [CH3]	2.006
C-H	[CH]=CC([SiH3])NC=COC + [H]	4.828
C-H	C=[C]C([SiH3])NC=COC + [H]	4.653
C-H	C=C[C]([SiH3])NC=COC + [H]	3.169
Si-H	C=CC([SiH2])NC=COC + [H]	4.008
N-H	C=CC([SiH3])[N]C=COC + [H]	3.426
C-H	C=CC([SiH3])N[C]=COC + [H]	4.553
C-H	C=CC([SiH3])NC=[C]OC + [H]	4.804
C-H	[CH2]OC=CNC([SiH3])C=C + [H]	4.203

Nc1cccc(C(=O)OCS)c1:

bond	radicals formed	bond dissociation enthalpy (eV)
C-N	[NH2] + O=C(OCS)c1c[c]ccc1	4.543
C-C	Nc1c[c]ccc1 + O=[C]OCS	4.711
C-O	Nc1cccc([C]=O)c1 + [O]CS	4.322
C-O	Nc1cccc(C([O])=O)c1 + [CH2]S	3.597
C-S	[CH2]OC(=O)c1cccc(N)c1 + [SH]	3.222
N-H	[NH]c1cccc(C(=O)OCS)c1 + [H]	3.993
C-H	Nc1[c]ccc(C(=O)OCS)c1 + [H]	4.914
C-H	Nc1c[c]cc(C(=O)OCS)c1 + [H]	4.893
C-H	Nc1cc[c]c(C(=O)OCS)c1 + [H]	4.976
C-H	Nc1cccc(C(=O)O[CH]S)c1 + [H]	4.187
S-H	Nc1cccc(C(=O)OC[S])c1 + [H]	3.809
C-H	Nc1[c]c(C(=O)OCS)ccc1 + [H]	4.963